Reaction energies, computed (isolated molecules, 298.15 K, ±3 kJ/mol)

reaction	type	heat of reaction (kJ/mol)	Gibbs energy of reaction (kJ/mol)
C#CCC1=CC(=O)OC1=O + [H][H] -> C=CCC1=CC(=O)OC1=O	hydrogenation of the C#C bond to C=C	-172.6	-136.0
C#CCC1=CC(=O)OC1=O + Br -> C#CCC1C(=O)OC(=O)C1Br	addition of hydrogen bromide to the C=C bond	-34.0	12.3
Cc1ccncc1C1CC1 + O[N+](=O)[O-] -> Cc1c(C2CC2)cncc1[N+](=O)[O-] + O	nitration of the aromatic ring with nitric acid	-110.4	-103.7
Cc1ccncc1C1CC1 + ClCl -> Cc1ccncc1C1(Cl)CC1 + Cl	chlorination of a saturated carbon	-121.2	-117.9
CC#CCC(=O)SCc1cccs1 + C -> CC#CCC + O=CSCc1cccs1	exchange of groups with methane	33.1	23.8
CC#CCC(=O)SCc1cccs1 + C -> C#CC + CCC(=O)SCc1cccs1	exchange of groups with methane	14.6	13.0
CC(C)(C)C(CCO)CCCO + C -> CCC(CCO)C(C)(C)C + CCO	exchange of groups with methane	16.8	2.9
CC(C)(C)C(CCO)CCCO -> C=CCC(CCO)C(C)(C)C + O	loss of water	36.2	-15.1